Conformers of C=Cc1c(CNC)cccc1/C(=C/[C@@]1(Cl)C[C@@H]2CO[C@@H]2C1)NC (calculated, gas phase, atoms numbered as in the SMILES, hydrogens last, from a machine-learned potential, ±0.4 kJ/mol):

conformer,shape,relative energy (kJ/mol)
1,C1-C2-C3-C4 -40°; C3-C4-C5-N6 89°; C4-C5-N6-C7 175°; C10-C11-C12-C13 -66°; C12-C13-C14-Cl15 -61°,0.00
2,C1-C2-C3-C4 42°; C3-C4-C5-N6 151°; C4-C5-N6-C7 -75°; C10-C11-C12-C13 66°; C12-C13-C14-Cl15 60°,4.90
3,C1-C2-C3-C4 144°; C3-C4-C5-N6 -71°; C4-C5-N6-C7 172°; C10-C11-C12-C13 92°; C12-C13-C14-Cl15 63°,7.38
4,C1-C2-C3-C4 38°; C3-C4-C5-N6 -98°; C4-C5-N6-C7 167°; C10-C11-C12-C13 81°; C12-C13-C14-Cl15 -62°,8.02
5,C1-C2-C3-C4 41°; C3-C4-C5-N6 152°; C4-C5-N6-C7 -76°; C10-C11-C12-C13 -109°; C12-C13-C14-Cl15 61°,8.49